# Computed bond dissociation enthalpies (isolated molecules, 298.15 K, ±0.02 eV)

## CC(=O)C1CCN(C(F)(F)F)CC1

bond: radicals formed | bond dissociation enthalpy (eV)
- C-C: C[C]=O (acetyl radical) + FC(F)(F)N1CC[CH]CC1 | 3.562
- C-C: [CH3] (methyl radical) + O=[C]C1CCN(C(F)(F)F)CC1 | 3.660
- C-H: CC(=O)[C]1CCN(C(F)(F)F)CC1 + [H] (hydrogen atom) | 3.877
- C-H: CC(=O)C1C[CH]N(C(F)(F)F)CC1 + [H] (hydrogen atom) | 4.136
- C-H: [CH2]C(=O)C1CCN(C(F)(F)F)CC1 + [H] (hydrogen atom) | 4.198
- C-N: CC(=O)C1CC[N]CC1 + F[C](F)F | 4.233
- C-H: CC(=O)C1[CH]CN(C(F)(F)F)CC1 + [H] (hydrogen atom) | 4.384
- C-F: CC(=O)C1CCN([C](F)F)CC1 + [F] (fluorine atom) | 5.428

## C=CCCC(C=C)CC

- C-C: C=C[CH]CCC=C + [CH2]C (ethyl radical) | 3.222
- C-C: [CH2]CC=C + C=C[CH]CC | 3.249
- C-C: [CH2]C=C (allyl radical) + [CH2]C(C=C)CC | 3.254
- C-H: C=CCC[C](C=C)CC + [H] (hydrogen atom) | 3.664
- C-H: C=C[CH]CC(C=C)CC + [H] (hydrogen atom) | 3.695
- C-C: [CH2]C(C=C)CCC=C + [CH3] (methyl radical) | 3.907
- C-H: C=CCCC([CH]C)C=C + [H] (hydrogen atom) | 4.270
- C-H: C=CC[CH]C(C=C)CC + [H] (hydrogen atom) | 4.296
- C-C: C=CCC[CH]CC + [CH]=C (vinyl radical) | 4.307
- C-C: [CH]=C (vinyl radical) + [CH2]CC(C=C)CC | 4.344
- C-H: [CH2]CC(C=C)CCC=C + [H] (hydrogen atom) | 4.399
- C-H: C=[C]C(CC)CCC=C + [H] (hydrogen atom) | 4.648
- C-H: C=[C]CCC(C=C)CC + [H] (hydrogen atom) | 4.662
- C-H: [CH]=CC(CC)CCC=C + [H] (hydrogen atom) | 4.806
- C-H: [CH]=CCCC(C=C)CC + [H] (hydrogen atom) | 4.844